Computed positions (Å), relaxed molecules. Atoms in the order of the SMILES, hydrogens last

atom x y z
O1 1.28 0.72 0.28
C2 0.01 0.77 -0.31
O3 0.01 0.11 -1.55
C4 -0.96 0.11 0.67
C5 -0.65 -1.35 0.89
C6 -1.31 -2.33 0.14
C7 -1.01 -3.68 0.31
C8 -0.04 -4.06 1.23
C9 0.62 -3.10 1.98
C10 0.32 -1.75 1.81
C11 -0.40 2.21 -0.60
C12 0.46 2.83 -1.67
C13 1.04 4.16 -1.50
O14 1.85 2.99 -1.34
H15 1.85 1.34 -0.18
H16 0.28 -0.80 -1.39
H17 -0.91 0.65 1.62
H18 -1.96 0.21 0.27
H19 -2.07 -2.03 -0.57
H20 -1.53 -4.42 -0.28
H21 0.19 -5.11 1.36
H22 1.37 -3.39 2.69
H23 0.85 -1.00 2.38
H24 -1.44 2.23 -0.93
H25 -0.32 2.78 0.33
H26 0.31 2.46 -2.67
H27 1.29 4.75 -2.37
H28 0.85 4.71 -0.59

SMILES: OC(O)(Cc1ccccc1)C[C@H]1CO1

atom x y z
C1 0.16 -0.40 2.90
Si2 1.10 0.69 1.71
C3 0.54 2.46 1.92
C4 2.93 0.57 2.07
C5 0.79 0.13 -0.05
C6 -0.67 0.21 -0.50
C7 -0.87 -0.27 -1.92
C8 -0.63 -1.76 -2.25
C9 -1.83 -1.69 -3.22
C10 -2.31 -0.43 -2.47
H11 -0.92 -0.33 2.73
H12 0.45 -1.45 2.79
H13 0.35 -0.10 3.93
H14 -0.53 2.56 1.75
H15 1.05 3.12 1.21
H16 0.76 2.82 2.92
H17 3.16 0.89 3.09
H18 3.29 -0.46 1.97
H19 3.51 1.19 1.39
H20 1.15 -0.90 -0.16
H21 1.41 0.73 -0.72
H22 -1.04 1.24 -0.41
H23 -1.30 -0.40 0.16
H24 -0.28 0.35 -2.61
H25 0.34 -2.06 -2.64
H26 -0.87 -2.38 -1.38
H27 -2.50 -2.55 -3.27
H28 -1.50 -1.45 -4.23
H29 -3.00 -0.69 -1.66
H30 -2.73 0.38 -3.05

SMILES: C[Si](C)(C)CCC1CCC1

atom x y z
O1 0.93 2.56 -2.51
C2 0.39 2.23 -1.49
C3 -0.09 0.83 -1.17
C4 0.52 -0.20 -2.12
C5 2.03 -0.28 -1.95
C6 2.45 -0.24 -0.51
C7 1.64 0.11 0.49
C8 0.20 0.50 0.30
C9 -0.73 -0.58 0.83
C10 -2.24 -0.27 0.95
C11 -2.25 -1.08 2.27
C12 -0.73 -0.87 2.35
H13 0.18 2.99 -0.70
H14 -1.18 0.87 -1.30
H15 0.07 -1.17 -1.90
H16 0.27 0.06 -3.15
H17 2.40 -1.21 -2.40
H18 2.51 0.54 -2.49
H19 3.48 -0.49 -0.29
H20 2.01 0.10 1.51
H21 0.00 1.40 0.90
H22 -0.58 -1.51 0.28
H23 -2.40 0.79 1.14
H24 -2.90 -0.60 0.15
H25 -2.86 -0.71 3.09
H26 -2.50 -2.12 2.09
H27 -0.48 0.03 2.91
H28 -0.11 -1.70 2.71

SMILES: O=C[C@H]1CCC=C[C@@H]1C1CCC1